**Electron affinities of radicals, calculated (isolated molecules, 298.15 K, machine-learned potential, ±0.5 kcal/mol)**

radical: anion, electron affinity (kcal/mol)
CC(C)C1[C](C=O)NC1=O: CC(C)C1C(=O)N[C-]1C=O, 41.0
NC1=CC[CH]S1(=O)=O: NC1=CC[CH-]S1(=O)=O, 41.5
CC(C)(C)[C]1CC(Br)CCC1=O: CC(C)(C)[C-]1CC(Br)CCC1=O, 46.8
[CH2]C(=O)NN1CCC(Br)CC1=O: [CH2-]C(=O)NN1CCC(Br)CC1=O, 48.4
[NH]C1=CCCS1(=O)=O: [NH-]C1=CCCS1(=O)=O, 49.2
CC(C)(C)C1CC(Br)C[CH]C1=O: CC(C)(C)C1CC(Br)C[CH-]C1=O, 49.4
CC(C)[C]1C(=O)NC1C=O: CC(C)[C-]1C(=O)NC1C=O, 51.1
N[C](C=O)C(=O)NCBr: N[C-](C=O)C(=O)NCBr, 55.5
CC(=O)[N]N1CCC(Br)CC1=O: CC(=O)[N-]N1CCC(Br)CC1=O, 66.8
CC(C)C1C(=O)[N]C1C=O: CC(C)C1C(=O)[N-]C1C=O, 76.4
NC(C=O)C(=O)[N]CBr: NC(C=O)C(=O)[N-]CBr, 90.8